Conformers, computed (isolated molecules, atoms numbered as in the SMILES, hydrogens last, ±0.004 eV):

C[C@@H](c1ccccc1)c1ncc([C@H](C)C[C@H](N)NN)cc1C#N

| conformer | shape | energy above the lowest (eV) |
| --- | --- | --- |
| 1 | C1-C2-C3-C4 62°; C1-C2-C9-N10 -30°; C11-C12-C13-C14 -110°; C12-C13-C15-C16 -55°; C13-C15-C16-N17 -61° | 0.000 |
| 2 | C1-C2-C3-C4 -121°; C1-C2-C9-N10 -34°; C11-C12-C13-C14 49°; C12-C13-C15-C16 -55°; C13-C15-C16-N17 -55° | 0.023 |
| 3 | C1-C2-C3-C4 -171°; C1-C2-C9-N10 116°; C11-C12-C13-C14 -117°; C12-C13-C15-C16 -59°; C13-C15-C16-N17 -69° | 0.055 |
| 4 | C1-C2-C3-C4 64°; C1-C2-C9-N10 -30°; C11-C12-C13-C14 64°; C12-C13-C15-C16 -58°; C13-C15-C16-N17 79° | 0.098 |
| 5 | C1-C2-C3-C4 11°; C1-C2-C9-N10 116°; C11-C12-C13-C14 53°; C12-C13-C15-C16 -60°; C13-C15-C16-N17 -146° | 0.111 |

C[C@@H](C/C(O)=N/c1cc[nH]c1)[C@@H]1C[C@@](C(N)=O)([N+](=O)[O-])[C@@H](Br)CN1

| conformer | shape | energy above the lowest (eV) |
| --- | --- | --- |
| 1 | C1-C2-C3-C4 177°; C2-C3-C4-O5 56°; C3-C4-O5-H31 -179°; C4-N6-C7-C8 117°; C1-C2-C12-C13 -69° | 0.000 |
| 2 | C1-C2-C3-C4 -77°; C2-C3-C4-O5 168°; C3-C4-O5-H31 180°; C4-N6-C7-C8 53°; C1-C2-C12-C13 -69°; C2 on C12 equatorial; C15 on C14 equatorial; N18 on C14 axial; Br22 on C21 equatorial; hydrogen bond N16-H···O20 1.88 Å | 0.035 |
| 3 | C1-C2-C3-C4 65°; C2-C3-C4-O5 111°; C3-C4-O5-H31 179°; C4-N6-C7-C8 130°; C1-C2-C12-C13 -63°; C2 on C12 equatorial; C15 on C14 equatorial; N18 on C14 axial; Br22 on C21 equatorial; hydrogen bond N16-H···O19 2.26 Å | 0.039 |
| 4 | C1-C2-C3-C4 -167°; C2-C3-C4-O5 -171°; C3-C4-O5-H31 178°; C4-N6-C7-C8 -53°; C1-C2-C12-C13 79° | 0.071 |
| 5 | C1-C2-C3-C4 -67°; C2-C3-C4-O5 -62°; C3-C4-O5-H31 179°; C4-N6-C7-C8 124°; C1-C2-C12-C13 62°; C2 on C12 equatorial; C15 on C14 equatorial; N18 on C14 axial; Br22 on C21 equatorial; hydrogen bond N16-H···O20 1.95 Å | 0.083 |